Enthalpies of homolysis (computed, isolated molecules, 298.15 K, ±2 kJ/mol):

O=Cc1cccc(C=CCO)c1

bond,radicals formed,enthalpy of homolysis (kJ/mol)
C-C,O=Cc1c[c]ccc1 + [CH]=CCO,489
C-H,O=Cc1[c]ccc(C=CCO)c1 + hydrogen atom ([H]),476
C-H,O=Cc1c[c]cc(C=CCO)c1 + hydrogen atom ([H]),473
C-H,O=Cc1[c]c(C=CCO)ccc1 + hydrogen atom ([H]),473
C-H,O=Cc1cc[c]c(C=CCO)c1 + hydrogen atom ([H]),470
C-H,O=Cc1cccc(C=[C]CO)c1 + hydrogen atom ([H]),458
O-H,[O]CC=Cc1cccc(C=O)c1 + hydrogen atom ([H]),440
C-H,O=Cc1cccc([C]=CCO)c1 + hydrogen atom ([H]),436
C-C,formyl radical ([CH]=O) + OCC=Cc1c[c]ccc1,414
C-C,[CH]=Cc1cccc(C=O)c1 + [CH2]O,409
C-H,O=[C]c1cccc(C=CCO)c1 + hydrogen atom ([H]),381
C-H,O=Cc1cccc(C=C[CH]O)c1 + hydrogen atom ([H]),318
C-O,[CH2]C=Cc1cccc(C=O)c1 + hydroxyl radical ([OH]),313

COC(=O)c1cc([N+](=O)[O-])no1

bond,radicals formed,enthalpy of homolysis (kJ/mol)
C-H,COC(=O)c1[c]c([N+](=O)[O-])no1 + hydrogen atom ([H]),523
C-C,CO[C]=O + O=[N+]([O-])c1c[c]on1,462
C-O,methoxy radical (C[O]) + O=[C]c1cc([N+](=O)[O-])no1,428
C-H,[CH2]OC(=O)c1cc([N+](=O)[O-])no1 + hydrogen atom ([H]),419
C-O,methyl radical ([CH3]) + [O]C(=O)c1cc([N+](=O)[O-])no1,385
C-N,COC(=O)c1c[c]no1 + O=[N+][O-],286